**Calculated bond strengths (gas phase, 298.15 K, from a machine-learned potential, ±0.5 kcal/mol)**

**CC1COC(C2CC2)C1**

bond: radicals formed, bond dissociation enthalpy (kcal/mol)
- C-H: CC1COC(C2[CH]C2)C1 + hydrogen atom ([H]), 109.1
- C-H: CC1COC([C]2CC2)C1 + hydrogen atom ([H]), 107.0
- C-H: [CH2]C1COC(C2CC2)C1 + hydrogen atom ([H]), 101.3
- C-H: CC1[CH]C(C2CC2)OC1 + hydrogen atom ([H]), 99.2
- C-H: C[C]1COC(C2CC2)C1 + hydrogen atom ([H]), 96.4
- C-C: CC1C[CH]OC1 + [CH]1CC1, 94.7
- C-H: CC1[CH]OC(C2CC2)C1 + hydrogen atom ([H]), 93.5
- C-H: CC1CO[C](C2CC2)C1 + hydrogen atom ([H]), 91.7
- C-C: methyl radical ([CH3]) + [CH]1COC(C2CC2)C1, 87.9

**CC1COC(C=O)C1**

- C-H: [CH2]C1COC(C=O)C1 + hydrogen atom ([H]), 101.5
- C-H: CC1[CH]C(C=O)OC1 + hydrogen atom ([H]), 98.6
- C-H: C[C]1COC(C=O)C1 + hydrogen atom ([H]), 96.9
- C-H: CC1[CH]OC(C=O)C1 + hydrogen atom ([H]), 94.6
- C-H: CC1COC([C]=O)C1 + hydrogen atom ([H]), 89.7
- C-C: methyl radical ([CH3]) + O=CC1C[CH]CO1, 88.6
- C-H: CC1CO[C](C=O)C1 + hydrogen atom ([H]), 78.5
- C-C: CC1C[CH]OC1 + formyl radical ([CH]=O), 77.9

**CC1COC(CO)C1**

- O-H: CC1COC(C[O])C1 + hydrogen atom ([H]), 106.9
- C-H: [CH2]C1COC(CO)C1 + hydrogen atom ([H]), 101.3
- C-H: CC1[CH]C(CO)OC1 + hydrogen atom ([H]), 99.2
- C-O: [CH2]C1CC(C)CO1 + hydroxyl radical ([OH]), 96.8
- C-H: C[C]1COC(CO)C1 + hydrogen atom ([H]), 96.4
- C-H: CC1COC([CH]O)C1 + hydrogen atom ([H]), 94.9
- C-H: CC1[CH]OC(CO)C1 + hydrogen atom ([H]), 94.7
- C-H: CC1CO[C](CO)C1 + hydrogen atom ([H]), 93.7
- C-C: methyl radical ([CH3]) + OCC1C[CH]CO1, 88.0
- C-C: CC1C[CH]OC1 + [CH2]O, 84.4

**CC1COC(S)C1**

- C-H: [CH2]C1COC(S)C1 + hydrogen atom ([H]), 101.4
- C-H: CC1[CH]C(S)OC1 + hydrogen atom ([H]), 97.6
- C-H: C[C]1COC(S)C1 + hydrogen atom ([H]), 96.2
- C-H: CC1[CH]OC(S)C1 + hydrogen atom ([H]), 95.1
- C-H: CC1CO[C](S)C1 + hydrogen atom ([H]), 92.0
- C-C: methyl radical ([CH3]) + SC1C[CH]CO1, 87.8
- S-H: CC1COC([S])C1 + hydrogen atom ([H]), 87.7
- C-S: CC1C[CH]OC1 + sulfanyl radical ([SH]), 71.3

**CCC1CC(C)CO1**

- C-H: [CH2]CC1CC(C)CO1 + hydrogen atom ([H]), 101.5
- C-H: [CH2]C1COC(CC)C1 + hydrogen atom ([H]), 101.4
- C-H: C[CH]C1CC(C)CO1 + hydrogen atom ([H]), 99.7
- C-H: CCC1[CH]C(C)CO1 + hydrogen atom ([H]), 98.7
- C-H: CCC1C[C](C)CO1 + hydrogen atom ([H]), 96.1
- C-H: CCC1CC(C)[CH]O1 + hydrogen atom ([H]), 93.2
- C-H: CC[C]1CC(C)CO1 + hydrogen atom ([H]), 92.9
- C-C: methyl radical ([CH3]) + [CH2]C1CC(C)CO1, 90.6
- C-C: CCC1C[CH]CO1 + methyl radical ([CH3]), 87.6
- C-C: ethyl radical ([CH2]C) + CC1C[CH]OC1, 85.1

**CCC1CC(Cl)CO1**

- C-H: [CH2]CC1CC(Cl)CO1 + hydrogen atom ([H]), 101.5
- C-H: C[CH]C1CC(Cl)CO1 + hydrogen atom ([H]), 99.8
- C-H: CCC1[CH]C(Cl)CO1 + hydrogen atom ([H]), 97.6
- C-H: CCC1C[C](Cl)CO1 + hydrogen atom ([H]), 96.4
- C-H: CC[C]1CC(Cl)CO1 + hydrogen atom ([H]), 93.7
- C-C: methyl radical ([CH3]) + [CH2]C1CC(Cl)CO1, 90.7
- C-H: CCC1CC(Cl)[CH]O1 + hydrogen atom ([H]), 90.1
- C-C: ethyl radical ([CH2]C) + ClC1C[CH]OC1, 85.9
- C-Cl: CCC1C[CH]CO1 + chlorine atom ([Cl]), 83.0

**CCC1CC(S)CO1**

- C-H: [CH2]CC1CC(S)CO1 + hydrogen atom ([H]), 101.6
- C-H: C[CH]C1CC(S)CO1 + hydrogen atom ([H]), 99.7
- C-H: CCC1[CH]C(S)CO1 + hydrogen atom ([H]), 97.0
- C-H: CC[C]1CC(S)CO1 + hydrogen atom ([H]), 93.2
- C-H: CCC1C[C](S)CO1 + hydrogen atom ([H]), 92.4
- C-H: CCC1CC(S)[CH]O1 + hydrogen atom ([H]), 91.9
- C-C: methyl radical ([CH3]) + [CH2]C1CC(S)CO1, 90.8
- S-H: CCC1CC([S])CO1 + hydrogen atom ([H]), 87.4
- C-C: ethyl radical ([CH2]C) + SC1C[CH]OC1, 85.1
- C-S: CCC1C[CH]CO1 + sulfanyl radical ([SH]), 72.5

**CCC1COC(Br)C1**

- C-H: [CH2]CC1COC(Br)C1 + hydrogen atom ([H]), 101.8
- C-H: C[CH]C1COC(Br)C1 + hydrogen atom ([H]), 99.2
- C-H: CC[C]1COC(Br)C1 + hydrogen atom ([H]), 97.0
- C-H: CCC1CO[C](Br)C1 + hydrogen atom ([H]), 96.9
- C-H: CCC1[CH]OC(Br)C1 + hydrogen atom ([H]), 95.8
- C-H: CCC1[CH]C(Br)OC1 + hydrogen atom ([H]), 95.5
- C-C: methyl radical ([CH3]) + [CH2]C1COC(Br)C1, 89.7
- C-C: ethyl radical ([CH2]C) + BrC1C[CH]CO1, 87.4
- C-Br: CCC1C[CH]OC1 + bromine atom ([Br]), 69.6